Deprotonation enthalpies, computed (gas phase, 298.15 K, machine-learned potential, ±2 kJ/mol)

OCn1cnc(SCc2onnc2OC(F)(F)F)c1

ion formed: atom, deprotonation enthalpy (kJ/mol)
- [O-]Cn1cnc(SCc2onnc2OC(F)(F)F)c1: O, 1442

O=CCOCBr

- O=C[CH-]OCBr: C, 1467

CC(=O)Oc1cccc2cc[nH]c12

- CC(=O)Oc1cccc2cc[n-]c12: N, 1433
- [CH2-]C(=O)Oc1cccc2cc[nH]c12: C, 1484